## Isomers (computed, gas phase, 298.15 K)

### C10H20N2O2S (±0.2 kcal/mol)

{"isomer": "CN(CS(C)(=O)=O)[C@]12CCCC[C@H]1CN2", "enthalpy_above_the_lowest_of_these_kcal_per_mol": 0.0}
{"isomer": "CN(CS(C)(=O)=O)[C@]12CCCC[C@@H]1CN2", "enthalpy_above_the_lowest_of_these_kcal_per_mol": 14.8}

### C8H8O (±0.19 kcal/mol)

{"isomer": "C#C[C@H](O)/C=C/C#CC", "enthalpy_above_the_lowest_of_these_kcal_per_mol": 0.0}
{"isomer": "C#C[C@H](O)/C=C\\C#CC", "enthalpy_above_the_lowest_of_these_kcal_per_mol": 0.5}

### C11H12S (±0.2 kcal/mol)

{"isomer": "C(/C=C/C1CC1)=C\\c1cccs1", "enthalpy_above_the_lowest_of_these_kcal_per_mol": 0.0}
{"isomer": "C(=C/C1CC1)/C=C/c1cccs1", "enthalpy_above_the_lowest_of_these_kcal_per_mol": 1.4}
{"isomer": "C(/C=C\\C1CC1)=C/c1cccs1", "enthalpy_above_the_lowest_of_these_kcal_per_mol": 2.6}
{"isomer": "C(=C/c1cccs1)/C=C/C1CC1", "enthalpy_above_the_lowest_of_these_kcal_per_mol": 2.7}

### C8H17NOS (±0.5 kcal/mol)

{"isomer": "CN(CC(C)(C)C)C(=O)CS", "enthalpy_above_the_lowest_of_these_kcal_per_mol": 0.0}
{"isomer": "CSCC(=N)OCC(C)(C)C", "enthalpy_above_the_lowest_of_these_kcal_per_mol": 8.4}
{"isomer": "CC(C)CSC(=O)CN(C)C", "enthalpy_above_the_lowest_of_these_kcal_per_mol": 12.6}
{"isomer": "CS[C@H]1CCC[C@H](N(C)C)O1", "enthalpy_above_the_lowest_of_these_kcal_per_mol": 19.8}
{"isomer": "CS[C@H]1CN(C(C)C)CCO1", "enthalpy_above_the_lowest_of_these_kcal_per_mol": 24.1}

### C11H11N3O4 (±0.3 kcal/mol)

{"isomer": "C=C[C@H](N/C=C\\[N+](=O)[O-])c1ccc([N+](=O)[O-])cc1", "enthalpy_above_the_lowest_of_these_kcal_per_mol": 0.0}
{"isomer": "C=C[C@H](N/C=C/[N+](=O)[O-])c1ccc([N+](=O)[O-])cc1", "enthalpy_above_the_lowest_of_these_kcal_per_mol": 2.6}

### C7H6S (±0.4 kcal/mol)

{"isomer": "S=Cc1ccccc1", "enthalpy_above_the_lowest_of_these_kcal_per_mol": 0.0}
{"isomer": "2-propynylthiophene (CC#Cc1cccs1)", "enthalpy_above_the_lowest_of_these_kcal_per_mol": 28.0}
{"isomer": "C#Cc1cscc1C", "enthalpy_above_the_lowest_of_these_kcal_per_mol": 28.9}
{"isomer": "C=C=Cc1cccs1", "enthalpy_above_the_lowest_of_these_kcal_per_mol": 30.0}
{"isomer": "2-propargylthiophene (C#CCc1cccs1)", "enthalpy_above_the_lowest_of_these_kcal_per_mol": 35.5}
{"isomer": "C1=C(c2cccs2)C1", "enthalpy_above_the_lowest_of_these_kcal_per_mol": 48.2}
{"isomer": "C1=CC1c1cccs1", "enthalpy_above_the_lowest_of_these_kcal_per_mol": 52.4}
{"isomer": "C#CCCC(=S)C#C", "enthalpy_above_the_lowest_of_these_kcal_per_mol": 83.4}

### C8H12N2O4 (±0.2 kcal/mol)

{"isomer": "CC(=O)[C@H]1OCN[C@H](C=O)[C@H]1/C=N/O", "enthalpy_above_the_lowest_of_these_kcal_per_mol": 0.0}
{"isomer": "CC(=O)[C@H]1OCN[C@@H](C=O)[C@H]1/C=N/O", "enthalpy_above_the_lowest_of_these_kcal_per_mol": 0.4}
{"isomer": "CC(=O)[C@H]1OCN[C@H](C=O)[C@@H]1/C=N/O", "enthalpy_above_the_lowest_of_these_kcal_per_mol": 1.9}
{"isomer": "CC(=O)[C@H]1OCN[C@@H](C=O)[C@H]1/C=N\\O", "enthalpy_above_the_lowest_of_these_kcal_per_mol": 3.5}

### C8H11N5OS2 (±0.3 kcal/mol)

{"isomer": "C[C@](C#N)(c1nnns1)[C@H]1NCC[C@H](S)O1", "enthalpy_above_the_lowest_of_these_kcal_per_mol": 0.0}
{"isomer": "C[C@](C#N)(c1nnns1)[C@@H]1NCC[C@H](S)O1", "enthalpy_above_the_lowest_of_these_kcal_per_mol": 0.7}
{"isomer": "C[C@](C#N)(c1nnns1)[C@H]1NCC[C@@H](S)O1", "enthalpy_above_the_lowest_of_these_kcal_per_mol": 0.7}
{"isomer": "C[C@](C#N)(c1nnns1)[C@@H]1NCC[C@@H](S)O1", "enthalpy_above_the_lowest_of_these_kcal_per_mol": 1.5}